Calculated bonds broken and formed (isolated molecules, 298.15 K, bond dissociation enthalpies in kJ/mol, machine-learned potential, ±2 kJ/mol):

OCCc1nnc[nH]1 + ammonia, N → NCc1nnc[nH]1 + methanol, CO; broken C-C in OCCc1nnc[nH]1 334.5, N-H in ammonia, N 448.6; formed C-N in NCc1nnc[nH]1 322.5, C-H in methanol, CO 401.6; ΔH 783.1 - 724.1 = 59.0 kJ/mol

CCCCOC=O + chlorine, ClCl → O=COCCl + CCCCl; broken C-C in CCCCOC=O 375.6, Cl-Cl in chlorine, ClCl 242.0; formed C-Cl in O=COCCl 336.9, C-Cl in CCCCl 356.2; ΔH 617.6 - 693.1 = -75.5 kJ/mol